Conformers (calculated, gas phase, atoms numbered as in the SMILES, hydrogens last, machine-learned potential, ±0.4 kJ/mol)

**O[C@H]1CN(Cc2ccccc2)CCO1**

conformer	shape	energy above the lowest (kJ/mol)
1	H15-O1-C2-C3 -32°; C3-N4-C5-C6 66°; N4-C5-C6-C7 61°; O1 on C2 axial; C5 on N4 equatorial; hydrogen bond O1-H···N4 2.28 Å	0.00
2	H15-O1-C2-C3 -173°; C3-N4-C5-C6 -173°; N4-C5-C6-C7 -121°; O1 on C2 equatorial; C5 on N4 equatorial	5.27
3	H15-O1-C2-C3 -174°; C3-N4-C5-C6 -67°; N4-C5-C6-C7 -60°; O1 on C2 equatorial; C5 on N4 equatorial	6.20
4	H15-O1-C2-C3 179°; C3-N4-C5-C6 172°; N4-C5-C6-C7 -55°; O1 on C2 axial; C5 on N4 equatorial	6.77
5	H15-O1-C2-C3 -174°; C3-N4-C5-C6 64°; N4-C5-C6-C7 -88°; O1 on C2 equatorial; C5 on N4 equatorial	10.46

**O[C@H]1CN(Cl)CCO1**

conformer	shape	energy above the lowest (kJ/mol)
1	H9-O1-C2-C3 -34°; O1 on C2 axial; Cl5 on N4 equatorial	0.00
2	H9-O1-C2-C3 176°; O1 on C2 axial; Cl5 on N4 equatorial	4.44
3	H9-O1-C2-C3 -177°; O1 on C2 equatorial; Cl5 on N4 axial	9.65
4	H9-O1-C2-C3 -68°; O1 on C2 equatorial; Cl5 on N4 axial	12.62
5	H9-O1-C2-C3 -37°; O1 on C2 axial; Cl5 on N4 axial	12.84

**O[C@H]1CN(c2ccccc2)CCO1**

conformer	shape	energy above the lowest (kJ/mol)
1	H14-O1-C2-C3 -34°; C3-N4-C5-C6 -9°	0.00
2	H14-O1-C2-C3 -173°; C3-N4-C5-C6 -172°	4.15
3	H14-O1-C2-C3 -68°; C3-N4-C5-C6 -56°	5.47
4	H14-O1-C2-C3 178°; C3-N4-C5-C6 -5°	6.00
5	H14-O1-C2-C3 -171°; C3-N4-C5-C6 -138°	12.60

**OC[C@H]1CN(C(F)(F)F)CCO1**

conformer	shape	energy above the lowest (kJ/mol)
1	H13-O1-C2-C3 51°; O1-C2-C3-C4 -180°; C4-N5-C6-F7 -177°; C2 on C3 equatorial; C6 on N5 equatorial	0.00
2	H13-O1-C2-C3 -55°; O1-C2-C3-C4 -61°; C4-N5-C6-F7 -176°; C2 on C3 equatorial; C6 on N5 equatorial	0.15
3	H13-O1-C2-C3 180°; O1-C2-C3-C4 62°; C4-N5-C6-F7 64°; C2 on C3 equatorial; C6 on N5 equatorial	6.66
4	H13-O1-C2-C3 75°; O1-C2-C3-C4 63°; C4-N5-C6-F7 -177°; C2 on C3 equatorial; C6 on N5 equatorial	7.30
5	H13-O1-C2-C3 -54°; O1-C2-C3-C4 -62°; C4-N5-C6-F7 52°; C2 on C3 equatorial; C6 on N5 axial	8.94

**OC[C@H]1CN(C2CC2)CCO1**

conformer	shape	energy above the lowest (kJ/mol)
1	H12-O1-C2-C3 -52°; O1-C2-C3-C4 -62°; C4-N5-C6-C7 -84°; C2 on C3 equatorial; C6 on N5 equatorial	0.00
2	H12-O1-C2-C3 178°; O1-C2-C3-C4 62°; C4-N5-C6-C7 -84°; C2 on C3 equatorial; C6 on N5 equatorial	7.90

**OC[C@H]1CN(Cl)CCO1**

conformer	shape	energy above the lowest (kJ/mol)
1	H10-O1-C2-C3 52°; O1-C2-C3-C4 179°; C2 on C3 equatorial; Cl6 on N5 equatorial	0.00
2	H10-O1-C2-C3 -54°; O1-C2-C3-C4 -62°; C2 on C3 equatorial; Cl6 on N5 equatorial	0.19
3	H10-O1-C2-C3 -56°; O1-C2-C3-C4 -61°; C2 on C3 equatorial; Cl6 on N5 axial	6.33
4	H10-O1-C2-C3 177°; O1-C2-C3-C4 61°; C2 on C3 equatorial; Cl6 on N5 equatorial	7.64
5	H10-O1-C2-C3 -163°; O1-C2-C3-C4 -50°; C2 on C3 equatorial; Cl6 on N5 equatorial	12.07